Bond dissociation enthalpies, calculated (gas phase, 298.15 K, some bonds left out, ±0.02 eV):

C=CCC(Br)CCOC

bond: radicals formed | bond dissociation enthalpy (eV)
C-H: [CH]=CCC(Br)CCOC + [H] (hydrogen atom) | 4.827
C-H: C=[C]CC(Br)CCOC + [H] (hydrogen atom) | 4.696
C-C: [CH]=C (vinyl radical) + [CH2]C(Br)CCOC | 4.264
C-H: C=CCC(Br)[CH]COC + [H] (hydrogen atom) | 4.236
C-H: C=CC[C](Br)CCOC + [H] (hydrogen atom) | 4.232
C-H: [CH2]OCCC(Br)CC=C + [H] (hydrogen atom) | 4.182
C-H: C=CCC(Br)C[CH]OC + [H] (hydrogen atom) | 4.136
C-C: C=CC[CH]Br + [CH2]COC | 3.951
C-O: [CH2]CC(Br)CC=C + C[O] (methoxy radical) | 3.771
C-H: C=C[CH]C(Br)CCOC + [H] (hydrogen atom) | 3.754
C-C: [CH2]C(Br)CC=C + [CH2]OC | 3.716
C-O: C=CCC(Br)CC[O] + [CH3] (methyl radical) | 3.648
C-C: [CH2]C=C (allyl radical) + COCC[CH]Br | 3.262
C-Br: C=CC[CH]CCOC + [Br] (bromine atom) | 3.152

C=CCCC(Br)c1ccc(N)cc1

C-H: C=CCCC(Br)c1c[c]c(N)cc1 + [H] (hydrogen atom) | 4.916
C-H: C=CCCC(Br)c1[c]cc(N)cc1 + [H] (hydrogen atom) | 4.889
C-H: [CH]=CCCC(Br)c1ccc(N)cc1 + [H] (hydrogen atom) | 4.836
C-H: C=[C]CCC(Br)c1ccc(N)cc1 + [H] (hydrogen atom) | 4.676
C-N: C=CCCC(Br)c1cc[c]cc1 + [NH2] (amino radical) | 4.542
C-C: C=CCC[CH]Br + Nc1cc[c]cc1 | 4.497
C-C: [CH]=C (vinyl radical) + [CH2]CC(Br)c1ccc(N)cc1 | 4.392
C-H: C=CC[CH]C(Br)c1ccc(N)cc1 + [H] (hydrogen atom) | 4.182
N-H: C=CCCC(Br)c1ccc([NH])cc1 + [H] (hydrogen atom) | 3.942
C-H: C=CCC[C](Br)c1ccc(N)cc1 + [H] (hydrogen atom) | 3.813
C-H: C=C[CH]CC(Br)c1ccc(N)cc1 + [H] (hydrogen atom) | 3.727
C-C: [CH2]CC=C + Nc1ccc([CH]Br)cc1 | 3.419
C-C: [CH2]C=C (allyl radical) + [CH2]C(Br)c1ccc(N)cc1 | 3.200
C-Br: C=CCC[CH]c1ccc(N)cc1 + [Br] (bromine atom) | 2.621

C=CCCCC(Br)CN

C-H: [CH]=CCCCC(Br)CN + [H] (hydrogen atom) | 4.818
C-H: C=[C]CCCC(Br)CN + [H] (hydrogen atom) | 4.673
N-H: C=CCCCC(Br)C[NH] + [H] (hydrogen atom) | 4.388
C-C: [CH]=C (vinyl radical) + [CH2]CCC(Br)CN | 4.350
C-H: C=CC[CH]CC(Br)CN + [H] (hydrogen atom) | 4.305
C-H: C=CCCC[C](Br)CN + [H] (hydrogen atom) | 4.243
C-H: C=CCC[CH]C(Br)CN + [H] (hydrogen atom) | 4.147
C-C: [CH2]CCC=C + NC[CH]Br | 3.895
C-C: [CH2]CC=C + [CH2]C(Br)CN | 3.794
C-H: C=C[CH]CCC(Br)CN + [H] (hydrogen atom) | 3.729
C-N: [CH2]C(Br)CCCC=C + [NH2] (amino radical) | 3.663
C-C: C=CCCC[CH]Br + [CH2]N | 3.574
C-C: [CH2]C=C (allyl radical) + [CH2]CC(Br)CN | 3.260
C-Br: C=CCCC[CH]CN + [Br] (bromine atom) | 3.165

C=CCCCC(Br)OC(F)(F)F

C-F: C=CCCCC(Br)O[C](F)F + [F] (fluorine atom) | 5.499
C-H: [CH]=CCCCC(Br)OC(F)(F)F + [H] (hydrogen atom) | 4.816
C-H: C=[C]CCCC(Br)OC(F)(F)F + [H] (hydrogen atom) | 4.679
C-C: [CH]=C (vinyl radical) + [CH2]CCC(Br)OC(F)(F)F | 4.357
C-O: C=CCCCC([O])Br + F[C](F)F | 4.338
C-H: C=CC[CH]CC(Br)OC(F)(F)F + [H] (hydrogen atom) | 4.305
C-H: C=CCCC[C](Br)OC(F)(F)F + [H] (hydrogen atom) | 4.267
C-H: C=CCC[CH]C(Br)OC(F)(F)F + [H] (hydrogen atom) | 4.235
C-O: C=CCCC[CH]Br + [O]C(F)(F)F | 4.170
C-C: [CH2]CCC=C + FC(F)(F)O[CH]Br | 4.049
C-C: [CH2]CC=C + [CH2]C(Br)OC(F)(F)F | 3.904
C-H: C=C[CH]CCC(Br)OC(F)(F)F + [H] (hydrogen atom) | 3.710
C-C: [CH2]C=C (allyl radical) + [CH2]CC(Br)OC(F)(F)F | 3.272
C-Br: C=CCCC[CH]OC(F)(F)F + [Br] (bromine atom) | 2.955